**Calculated isomers of C6H11N3OS (gas phase, 298.15 K, ±2 kJ/mol)**

isomer: relative enthalpy (kJ/mol)
- CNCO[C@@H](C)c1ncsn1: 0
- CC(=O)NNC(=S)NC1CC1: 40
- CCOC[C@@H](C)c1nnsn1: 45
- COCC(C)(C)c1nnsn1: 47
- CC(C)(C)ONc1ncns1: 74
- CCN(C)c1csc(NO)n1: 121